## Bonds broken and formed, computed (gas phase, 298.15 K, bond dissociation enthalpies in kJ/mol, from a machine-learned potential, ±2 kJ/mol)

C=CCN(C)C(C)=O + Br → CBr + C=CCNC(C)=O
Broken: C-N in C=CCN(C)C(C)=O 375.4, Br-H in Br 364.7
Formed: C-Br in CBr 293.5, N-H in C=CCNC(C)=O 450.1
ΔH = 740.1 - 743.6 = -3.5 kJ/mol

CC#CCC(=O)N(C)C + ClCl → Cl + CN(C)C(=O)CC#CCCl
Broken: H-C in CC#CCC(=O)N(C)C 380.6, Cl-Cl in ClCl 242.0
Formed: H-Cl in Cl 431.1, C-Cl in CN(C)C(=O)CC#CCCl 295.1
ΔH = 622.6 - 726.2 = -103.6 kJ/mol